Conformers, computed (gas phase, atoms numbered as in the SMILES, hydrogens last, ±0.1 kcal/mol)

CC#C/C=N/Cc1ccc([N+](=O)[O-])cc1

conformer: shape | relative energy (kcal/mol)
1: C4-N5-C6-C7 127°; N5-C6-C7-C8 25°; C9-C10-N11-O12 180° | 0.00
2: C4-N5-C6-C7 -127°; N5-C6-C7-C8 -25°; C9-C10-N11-O12 180° | 0.00
3: C4-N5-C6-C7 127°; N5-C6-C7-C8 -157°; C9-C10-N11-O12 180° | 0.00
4: C4-N5-C6-C7 127°; N5-C6-C7-C8 -158°; C9-C10-N11-O12 -179° | 0.01
5: C4-N5-C6-C7 125°; N5-C6-C7-C8 -2°; C9-C10-N11-O12 0° | 0.02

CC#C/C=N\Cc1ccc([N+](=O)[O-])cc1

1: C4-N5-C6-C7 134°; N5-C6-C7-C8 -144°; C9-C10-N11-O12 -1° | 0.00
2: C4-N5-C6-C7 -172°; N5-C6-C7-C8 -1°; C9-C10-N11-O12 -180° | 0.05
3: C4-N5-C6-C7 -178°; N5-C6-C7-C8 -174°; C9-C10-N11-O12 2° | 0.08
4: C4-N5-C6-C7 -110°; N5-C6-C7-C8 -57°; C9-C10-N11-O12 -179° | 0.10
5: C4-N5-C6-C7 -88°; N5-C6-C7-C8 131°; C9-C10-N11-O12 0° | 0.32

O=S(=O)(Cc1ccccc1)NCCl

1: O1-S2-C4-C5 53°; S2-C4-C5-C6 104°; O1-S2-N11-C12 159°; S2-N11-C12-Cl13 81° | 0.00
2: O1-S2-C4-C5 68°; S2-C4-C5-C6 -90°; O1-S2-N11-C12 37°; S2-N11-C12-Cl13 85° | 1.75
3: O1-S2-C4-C5 57°; S2-C4-C5-C6 99°; O1-S2-N11-C12 -16°; S2-N11-C12-Cl13 -146° | 2.78

O=C(CCO)CB(O)O

1: O1-C2-C3-C4 -2°; C2-C3-C4-O5 -180°; C3-C4-O5-H14 -180°; O1-C2-C6-B7 -34°; C2-C6-B7-O8 23°; hydrogen bond O8-H···O1 1.91 Å | 0.00
2: O1-C2-C3-C4 86°; C2-C3-C4-O5 61°; C3-C4-O5-H14 -165°; O1-C2-C6-B7 -67°; C2-C6-B7-O8 -143°; hydrogen bond O9-H···O1 2.09 Å | 2.43
3: O1-C2-C3-C4 -7°; C2-C3-C4-O5 -179°; C3-C4-O5-H14 -180°; O1-C2-C6-B7 93°; C2-C6-B7-O8 -152° | 6.72
4: O1-C2-C3-C4 -52°; C2-C3-C4-O5 -66°; C3-C4-O5-H14 -72°; O1-C2-C6-B7 -6°; C2-C6-B7-O8 -87° | 9.20

CC#C/C=C/C(=O)O

1: C4-C5-C6-O7 0°; C5-C6-O8-H14 180° | 0.00
2: C4-C5-C6-O7 -180°; C5-C6-O8-H14 180° | 0.38
3: C4-C5-C6-O7 0°; C5-C6-O8-H14 0° | 5.27
4: C4-C5-C6-O7 -156°; C5-C6-O8-H14 10° | 6.66

CC#C/C=C\C(=O)O

1: C4-C5-C6-O7 0°; C5-C6-O8-H14 180° | 0.00
2: C4-C5-C6-O7 0°; C5-C6-O8-H14 180° | 0.06
3: C4-C5-C6-O7 -180°; C5-C6-O8-H14 -180° | 0.71
4: C4-C5-C6-O7 180°; C5-C6-O8-H14 180° | 0.74
5: C4-C5-C6-O7 180°; C5-C6-O8-H14 0° | 0.96